**Proton affinities of CC(C)N1CCOC(S(C)(=O)=O)C1 (calculated, gas phase, 298.15 K, machine-learned potential, ±0.6 kcal/mol)**

ion formed: atom | proton affinity (kcal/mol)
CC(C)[NH+]1CCOC(S(C)(=O)=O)C1: N | 233.6
CC(C)N1CC[OH+]C(S(C)(=O)=O)C1: O | 195.4